## Bond dissociation enthalpies (computed, isolated molecules, 298.15 K, ±0.6 kcal/mol)

### CN(C)c1cccc(C(=O)OCBr)c1

bond,radicals formed,bond dissociation enthalpy (kcal/mol)
C-H,CN(C)c1cc[c]c(C(=O)OCBr)c1 + [H] (hydrogen atom),114.8
C-H,CN(C)c1[c]c(C(=O)OCBr)ccc1 + [H] (hydrogen atom),113.4
C-H,CN(C)c1c[c]cc(C(=O)OCBr)c1 + [H] (hydrogen atom),112.6
C-H,CN(C)c1[c]ccc(C(=O)OCBr)c1 + [H] (hydrogen atom),111.4
C-C,CN(C)c1c[c]ccc1 + O=[C]OCBr,109.3
C-H,CN(C)c1cccc(C(=O)O[CH]Br)c1 + [H] (hydrogen atom),99.0
C-O,CN(C)c1cccc([C]=O)c1 + [O]CBr,96.8
C-N,C[N]C + O=C(OCBr)c1c[c]ccc1,95.7
C-H,[CH2]N(C)c1cccc(C(=O)OCBr)c1 + [H] (hydrogen atom),90.7
C-O,CN(C)c1cccc(C([O])=O)c1 + [CH2]Br,86.4
C-N,[CH3] (methyl radical) + C[N]c1cccc(C(=O)OCBr)c1,71.2
C-Br,[CH2]OC(=O)c1cccc(N(C)C)c1 + [Br] (bromine atom),67.9

### CC(CCc1ccccc1)OS(C)(=O)=O

bond,radicals formed,bond dissociation enthalpy (kcal/mol)
C-H,CC(CCc1cc[c]cc1)OS(C)(=O)=O + [H] (hydrogen atom),112.8
C-H,CC(CCc1c[c]ccc1)OS(C)(=O)=O + [H] (hydrogen atom),112.6
C-H,CC(CCc1[c]cccc1)OS(C)(=O)=O + [H] (hydrogen atom),112.1
C-H,[CH2]S(=O)(=O)OC(C)CCc1ccccc1 + [H] (hydrogen atom),105.1
C-C,[CH2]CC(C)OS(C)(=O)=O + [c]1ccccc1 (phenyl radical),104.0
C-H,[CH2]C(CCc1ccccc1)OS(C)(=O)=O + [H] (hydrogen atom),103.1
C-H,CC([CH]Cc1ccccc1)OS(C)(=O)=O + [H] (hydrogen atom),100.0
C-H,C[C](CCc1ccccc1)OS(C)(=O)=O + [H] (hydrogen atom),99.6
C-C,C[CH]OS(C)(=O)=O + [CH2]Cc1ccccc1,91.7
C-O,C[CH]CCc1ccccc1 + CS([O])(=O)=O,91.5
C-C,[CH3] (methyl radical) + CS(=O)(=O)O[CH]CCc1ccccc1,90.4
C-H,CC(C[CH]c1ccccc1)OS(C)(=O)=O + [H] (hydrogen atom),89.0
O-S,CC([O])CCc1ccccc1 + C[S](=O)=O,83.7
C-C,[CH2]C(C)OS(C)(=O)=O + [CH2]c1ccccc1 (benzyl radical),80.4
C-S,CC(CCc1ccccc1)O[S](=O)=O + [CH3] (methyl radical),78.0

### OB(O)CCCl

bond,radicals formed,bond dissociation enthalpy (kcal/mol)
B-O,[OH] (hydroxyl radical) + O[B]CCCl,150.2
O-H,[O]B(O)CCCl + [H] (hydrogen atom),115.6
C-B,O[B]O + [CH2]CCl,104.1
C-H,OB(O)C[CH]Cl + [H] (hydrogen atom),96.9
C-H,OB(O)[CH]CCl + [H] (hydrogen atom),96.4
C-C,[CH2]B(O)O + [CH2]Cl,85.2
C-Cl,[CH2]CB(O)O + [Cl] (chlorine atom),84.7